## Conformers of COc1oc(C2CC2)cc1S(C)(=O)=O (computed, gas phase, atoms numbered as in the SMILES, hydrogens last, ±0.1 kcal/mol)

conformer: shape, energy above the lowest (kcal/mol)
- 1: C1-O2-C3-O4 91°; O4-C5-C6-C7 34°; C9-C10-S11-C12 106°, 0.00
- 2: C1-O2-C3-O4 91°; O4-C5-C6-C7 -92°; C9-C10-S11-C12 104°, 0.22
- 3: C1-O2-C3-O4 17°; O4-C5-C6-C7 -85°; C9-C10-S11-C12 108°, 0.60
- 4: C1-O2-C3-O4 -22°; O4-C5-C6-C7 -85°; C9-C10-S11-C12 -108°, 0.77